# Reaction thermochemistry, calculated (gas phase, 298.15 K, from a machine-learned potential, ±3 kJ/mol)

reaction: reaction enthalpy (kJ/mol)
- CCCC(N)CF + methane, C = CC(N)CF + propane, CCC: 9.8
- CCCC(N)CF + chlorine, ClCl = CCCC(N)(Cl)CF + hydrogen chloride, Cl: -143.9
- CCCC(N)O + chlorine, ClCl = CCC(Cl)C(N)O + hydrogen chloride, Cl: -136.8
- CCCC(N)O = CCC=CN + water, O: 49.5
- CN(C)C(N)CCCO + methane, C = CC(N)N(C)C + 1-propanol, CCCO: 23.1
- CN(C)C(N)CCCO = CN(C)C(N)CCC=O + hydrogen, [H][H]: 76.4
- CN(C)C(N)CCCl + chlorine, ClCl = CN(C)C(N)(Cl)CCCl + hydrogen chloride, Cl: -157.0
- CN(C)C(N)CCCl + methane, C = CCCCl + CN(C)CN: 22.0
- CN(C)CC(N)C(N)=O + chlorine, ClCl = CN(CCl)CC(N)C(N)=O + hydrogen chloride, Cl: -134.9
- CN(C)CC(N)C(N)=O + chlorine, ClCl = CN(C)CC(N)(Cl)C(N)=O + hydrogen chloride, Cl: -121.3
- CN(C)CC(N)CC#N + chlorine, ClCl = CN(CCl)CC(N)CC#N + hydrogen chloride, Cl: -140.1
- CN(C)CC(N)CC#N + methane, C = CCC#N + CN(C)CCN: 26.6
- CN(C)CC(N)CF + chlorine, ClCl = CN(C)CC(N)(Cl)CF + hydrogen chloride, Cl: -141.2
- CN(C)CC(N)CF + chlorine, ClCl = CN(C)C(Cl)C(N)CF + hydrogen chloride, Cl: -150.2
- CN(C)CCN + methane, C = CCN(C)C + methylamine, CN: 22.9
- CN(C)CCN + chlorine, ClCl = CN(C)C(Cl)CN + hydrogen chloride, Cl: -151.9
- COC(=O)CC(N)CF + methane, C = fluoromethane, CF + COC(=O)CC(C)N: 23.7
- COC(=O)CC(N)CF + chlorine, ClCl = COC(=O)C(Cl)C(N)CF + hydrogen chloride, Cl: -107.5
- COC(=O)CC(N)O + water, O = methanol, CO + NC(O)CC(=O)O: 20.7
- COC(=O)CC(N)O + chlorine, ClCl = COC(=O)CC(N)(O)Cl + hydrogen chloride, Cl: -140.5
- COC(C)N + chlorine, ClCl = COC(N)CCl + hydrogen chloride, Cl: -116.0
- COC(C)N + chlorine, ClCl = COC(C)(N)Cl + hydrogen chloride, Cl: -148.3
- COCC(N)CC(C)=O + water, O = COCC(N)CC(C)(O)O: -30.7
- COCC(N)CC(C)=O + hydroxylamine, NO = COCC(N)CC(C)=NO + water, O: -40.5